Conformers, computed (gas phase, atoms numbered as in the SMILES, hydrogens last, ±0.004 eV)

**COC1=C[C@@H](c2ccc(N)cc2)C1**

conformer,shape,energy above the lowest (eV)
1,C1-O2-C3-C4 0°; C4-C5-C6-C7 -143°; C8-C9-N10-H21 -28°,0.000
2,C1-O2-C3-C4 0°; C4-C5-C6-C7 36°; C8-C9-N10-H21 -156°,0.000
3,C1-O2-C3-C4 -177°; C4-C5-C6-C7 31°; C8-C9-N10-H21 -156°,0.127
4,C1-O2-C3-C4 179°; C4-C5-C6-C7 40°; C8-C9-N10-H21 -156°,0.129

**CO[C@@H](C=O)CS**

conformer,shape,energy above the lowest (eV)
1,C1-O2-C3-C4 76°; O2-C3-C4-O5 -158°; O2-C3-C6-S7 64°; C3-C6-S7-H15 -58°,0.000
2,C1-O2-C3-C4 166°; O2-C3-C4-O5 179°; O2-C3-C6-S7 -56°; C3-C6-S7-H15 52°,0.012
3,C1-O2-C3-C4 76°; O2-C3-C4-O5 -102°; O2-C3-C6-S7 -174°; C3-C6-S7-H15 -60°,0.044
4,C1-O2-C3-C4 172°; O2-C3-C4-O5 158°; O2-C3-C6-S7 -55°; C3-C6-S7-H15 -74°,0.050
5,C1-O2-C3-C4 71°; O2-C3-C4-O5 7°; O2-C3-C6-S7 172°; C3-C6-S7-H15 80°,0.096

**C=CC[C@@H](C=C)S/C=C\CC(=O)O**

conformer,shape,energy above the lowest (eV)
1,C1-C2-C3-C4 -122°; C2-C3-C4-C5 63°; C3-C4-C5-C6 -128°; C3-C4-S7-C8 174°; C4-S7-C8-C9 -155°,0.000
2,C1-C2-C3-C4 125°; C2-C3-C4-C5 178°; C3-C4-C5-C6 -122°; C3-C4-S7-C8 179°; C4-S7-C8-C9 156°,0.021
3,C1-C2-C3-C4 127°; C2-C3-C4-C5 177°; C3-C4-C5-C6 9°; C3-C4-S7-C8 -60°; C4-S7-C8-C9 133°,0.038
4,C1-C2-C3-C4 117°; C2-C3-C4-C5 -61°; C3-C4-C5-C6 -125°; C3-C4-S7-C8 170°; C4-S7-C8-C9 -153°,0.059
5,C1-C2-C3-C4 125°; C2-C3-C4-C5 179°; C3-C4-C5-C6 -122°; C3-C4-S7-C8 -179°; C4-S7-C8-C9 172°,0.069

**C=C(/C=C/C(C)C)C(N)=O**

conformer,shape,energy above the lowest (eV)
1,C1-C2-C3-C4 -180°; C3-C4-C5-C6 -120°; C1-C2-C8-N9 -42°; C2-C8-N9-H22 -17°,0.000
2,C1-C2-C3-C4 180°; C3-C4-C5-C6 122°; C1-C2-C8-N9 -42°; C2-C8-N9-H22 -17°,0.016
3,C1-C2-C3-C4 -44°; C3-C4-C5-C6 -115°; C1-C2-C8-N9 169°; C2-C8-N9-H22 -172°,0.033
4,C1-C2-C3-C4 161°; C3-C4-C5-C6 2°; C1-C2-C8-N9 147°; C2-C8-N9-H22 -168°,0.039
5,C1-C2-C3-C4 -34°; C3-C4-C5-C6 -120°; C1-C2-C8-N9 33°; C2-C8-N9-H22 173°,0.041